**Electron affinities of radicals (computed, isolated molecules, 298.15 K, ±0.02 eV)**

| radical | anion | electron affinity (eV) |
| --- | --- | --- |
| [NH]CC1CCN(CN)C(=O)C1 | [NH-]CC1CCN(CN)C(=O)C1 | 1.188 |
| [NH]CN1CCC(CN)CC1=O | [NH-]CN1CCC(CN)CC1=O | 1.341 |
| [NH]CC1CCN(C=O)C(=O)C1 | [NH-]CC1CCN(C=O)C(=O)C1 | 1.421 |
| NCC1[CH]C(=O)N(CN)CC1 | NCC1[CH-]C(=O)N(CN)CC1 | 1.642 |
| NCC1[CH]C(=O)N(C=O)CC1 | NCC1[CH-]C(=O)N(C=O)CC1 | 2.314 |